Reaction enthalpies from bond strengths (calculated, gas phase, 298.15 K, bond dissociation enthalpies in kJ/mol, ±2 kJ/mol)

NC1CNc2snnc21 + CCl (chloromethane) -> C (methane) + NC1(Cl)CNc2snnc21: ΔH -36.1 kJ/mol
  broken: H-C in NC1CNc2snnc21 351.8, C-Cl in CCl (chloromethane) 349.7
  formed: H-C in C (methane) 438.0, C-Cl in NC1(Cl)CNc2snnc21 299.6

NC1NCCCC1Cl + [H][H] (hydrogen) -> NC1CCCCN1 + Cl (hydrogen chloride): ΔH -47.6 kJ/mol
  broken: C-Cl in NC1NCCCC1Cl 370.1, H-H in [H][H] (hydrogen) 435.4
  formed: C-H in NC1CCCCN1 422.0, Cl-H in Cl (hydrogen chloride) 431.1

NCC(=O)c1nnns1 + Br (hydrogen bromide) -> NBr + CC(=O)c1nnns1: ΔH 78.7 kJ/mol
  broken: N-C in NCC(=O)c1nnns1 331.7, Br-H in Br (hydrogen bromide) 364.7
  formed: N-Br in NBr 217.8, C-H in CC(=O)c1nnns1 399.9